Bond dissociation enthalpy by substituent (computed, isolated molecules, 298.15 K, ±0.03 eV)

substituent: molecule, product, bond dissociation enthalpy (eV)
- isopropyl: CC(C)c1c[nH]c2cc(C(=O)O)ccc12, CC(C)c1c[nH]c2[c]c(C(=O)O)ccc12 + [H], 4.943
- tert-butyl: CC(C)(C)c1c[nH]c2cc(C(=O)O)ccc12, CC(C)(C)c1c[nH]c2[c]c(C(=O)O)ccc12 + [H], 4.966
- cyclopropyl: O=C(O)c1ccc2c(C3CC3)c[nH]c2c1, O=C(O)c1[c]c2[nH]cc(C3CC3)c2cc1 + [H], 4.968
- amino: Nc1c[nH]c2cc(C(=O)O)ccc12, Nc1c[nH]c2[c]c(C(=O)O)ccc12 + [H], 4.972
- phenyl: O=C(O)c1ccc2c(-c3ccccc3)c[nH]c2c1, O=C(O)c1[c]c2[nH]cc(-c3ccccc3)c2cc1 + [H], 4.973
- methylthio: CSc1c[nH]c2cc(C(=O)O)ccc12, CSc1c[nH]c2[c]c(C(=O)O)ccc12 + [H], 4.973
- H: O=C(O)c1ccc2cc[nH]c2c1, O=C(O)c1[c]c2[nH]ccc2cc1 + [H], 4.973
- vinyl: C=Cc1c[nH]c2cc(C(=O)O)ccc12, C=Cc1c[nH]c2[c]c(C(=O)O)ccc12 + [H], 4.974
- hydroxymethyl: O=C(O)c1ccc2c(CO)c[nH]c2c1, O=C(O)c1[c]c2[nH]cc(CO)c2cc1 + [H], 4.975
- hydroxy: O=C(O)c1ccc2c(O)c[nH]c2c1, O=C(O)c1[c]c2[nH]cc(O)c2cc1 + [H], 4.977
- methoxy: COc1c[nH]c2cc(C(=O)O)ccc12, COc1c[nH]c2[c]c(C(=O)O)ccc12 + [H], 4.979
- bromo: O=C(O)c1ccc2c(Br)c[nH]c2c1, O=C(O)c1[c]c2[nH]cc(Br)c2cc1 + [H], 4.984
- fluoro: O=C(O)c1ccc2c(F)c[nH]c2c1, O=C(O)c1[c]c2[nH]cc(F)c2cc1 + [H], 4.986
- formyl: O=Cc1c[nH]c2cc(C(=O)O)ccc12, O=Cc1c[nH]c2[c]c(C(=O)O)ccc12 + [H], 4.988
- methylsulfonyl: CS(=O)(=O)c1c[nH]c2cc(C(=O)O)ccc12, CS(=O)(=O)c1c[nH]c2[c]c(C(=O)O)ccc12 + [H], 4.992
- trifluoromethyl: O=C(O)c1ccc2c(C(F)(F)F)c[nH]c2c1, O=C(O)c1[c]c2[nH]cc(C(F)(F)F)c2cc1 + [H], 4.993
- cyano: N#Cc1c[nH]c2cc(C(=O)O)ccc12, N#Cc1c[nH]c2[c]c(C(=O)O)ccc12 + [H], 5.000
- nitro: O=C(O)c1ccc2c([N+](=O)[O-])c[nH]c2c1, O=C(O)c1[c]c2[nH]cc([N+](=O)[O-])c2cc1 + [H], 5.004
- mercapto: O=C(O)c1ccc2c(S)c[nH]c2c1, O=C(O)c1[c]c2[nH]cc(S)c2cc1 + [H], 5.022
- acetoxy: CC(=O)Oc1c[nH]c2cc(C(=O)O)ccc12, CC(=O)Oc1c[nH]c2[c]c(C(=O)O)ccc12 + [H], 5.029

- isopropenyl: C=C(C)CC(C=O)c1ccc(C)cc1, C=C(C)[CH]C(C=O)c1ccc(C)cc1 + [H], 3.801
- dihydroxyboryl: Cc1ccc(C(C=O)CB(O)O)cc1, Cc1ccc(C([CH]B(O)O)C=O)cc1 + [H], 4.174
- dimethylphosphino: Cc1ccc(C(C=O)CP(C)C)cc1, Cc1ccc(C([CH]P(C)C)C=O)cc1 + [H], 4.176
- methoxycarbonyl: COC(=O)CC(C=O)c1ccc(C)cc1, COC(=O)[CH]C(C=O)c1ccc(C)cc1 + [H], 4.191
- nitro: Cc1ccc(C(C=O)C[N+](=O)[O-])cc1, Cc1ccc(C([CH][N+](=O)[O-])C=O)cc1 + [H], 4.252
- cyclobutyl: Cc1ccc(C(C=O)CC2CCC2)cc1, Cc1ccc(C([CH]C2CCC2)C=O)cc1 + [H], 4.290
- H: Cc1ccc(C(C)C=O)cc1, [CH2]C(C=O)c1ccc(C)cc1 + [H], 4.424

- vinyl: C=CCN(C=O)CC(F)F, C=CCN([C]=O)CC(F)F + [H], 4.125
- carboxymethyl: O=CN(CCC(=O)O)CC(F)F, O=[C]N(CCC(=O)O)CC(F)F + [H], 4.126
- H: CN(C=O)CC(F)F, CN([C]=O)CC(F)F + [H], 4.130
- hydroxy: O=CN(CO)CC(F)F, O=[C]N(CO)CC(F)F + [H], 4.132
- fluoro: O=CN(CF)CC(F)F, O=[C]N(CF)CC(F)F + [H], 4.136
- propargyl: C#CCCN(C=O)CC(F)F, C#CCCN([C]=O)CC(F)F + [H], 4.142